**Computed bonds broken and formed (isolated molecules, 298.15 K, bond dissociation enthalpies in kcal/mol, ±0.5 kcal/mol)**

C#CCS(=O)(=O)NCF + C → CS(=O)(=O)NCF + C#CC: ΔH -0.6 kcal/mol
  broken: S-C in C#CCS(=O)(=O)NCF 62.6, C-H in C 104.7
  formed: S-C in CS(=O)(=O)NCF 76.4, C-H in C#CC 91.5